Calculated reaction thermochemistry (isolated molecules, 298.15 K, ±3 kJ/mol)

reaction: ΔH (kJ/mol)
- FC(F)(F)OC(c1ncns1)C1CCCCN1 + chlorine, ClCl = FC(F)(F)OC(c1ncns1)C1CC(Cl)CCN1 + hydrogen chloride, Cl: -131
- FC(F)(F)OC(c1ncns1)C1CCCCN1 + chlorine, ClCl = FC(F)(F)OC(c1nc(Cl)ns1)C1CCCCN1 + hydrogen chloride, Cl: -103
- CN1CCN(CO)CC1 + chlorine, ClCl = OCN1CCN(CCl)CC1 + hydrogen chloride, Cl: -142
- CN1CCN(CO)CC1 + chlorine, ClCl = CN1CCN(C(O)Cl)CC1 + hydrogen chloride, Cl: -153